Enthalpies of homolysis of CC(=O)Oc1cc2ccc(C(F)(F)F)cc2o1, computed (gas phase, 298.15 K, machine-learned potential, ±3 kJ/mol)

bond: radicals formed; enthalpy of homolysis (kJ/mol)
C-C: [CH3] (methyl radical) + O=[C]Oc1cc2ccc(C(F)(F)F)cc2o1; 403
C-O: C[C]=O (acetyl radical) + [O]c1cc2ccc(C(F)(F)F)cc2o1; 241
C-O: CC([O])=O + FC(F)(F)c1ccc2c[c]oc2c1; 449
C-C: CC(=O)Oc1cc2cc[c]cc2o1 + F[C](F)F; 466
C-F: CC(=O)Oc1cc2ccc([C](F)F)cc2o1 + [F] (fluorine atom); 499
C-H: [CH2]C(=O)Oc1cc2ccc(C(F)(F)F)cc2o1 + [H] (hydrogen atom); 410
C-H: CC(=O)Oc1[c]c2ccc(C(F)(F)F)cc2o1 + [H] (hydrogen atom); 508
C-H: CC(=O)Oc1cc2[c]cc(C(F)(F)F)cc2o1 + [H] (hydrogen atom); 478
C-H: CC(=O)Oc1cc2c[c]c(C(F)(F)F)cc2o1 + [H] (hydrogen atom); 479
C-H: CC(=O)Oc1cc2ccc(C(F)(F)F)[c]c2o1 + [H] (hydrogen atom); 488